**Tautomers (computed, isolated molecules, 298.15 K, from a machine-learned potential, ±3 kJ/mol)**

| tautomer A | tautomer B | ΔH (A to B) (kJ/mol) | ΔG (A to B) (kJ/mol) | B at equilibrium (%) |
| --- | --- | --- | --- | --- |
| CC(=O)NCOP(=O)(O)OP(=O)(O)O | C=C(O)NCOP(=O)(O)OP(=O)(O)O | 106.9 | 107.4 | <1 |
| CC(=O)NCOP(=O)(O)OP(=O)(O)O | CC(O)=NCOP(=O)(O)OP(=O)(O)O | 65.2 | 66.1 | <1 |